Computed positions (Å) and forces (eV/Å, ±0.009), a distorted molecule. Atoms in the order of the SMILES, hydrogens last

Nc1ccc(/C=C\OP(=O)(O)O)cc1

Energy above the relaxed shape: 0.416 eV

{"atoms": ["N", "C", "C", "C", "C", "C", "C", "O", "P", "O", "O", "O", "C", "C", "H", "H", "H", "H", "H", "H", "H", "H", "H", "H"],
 "positions": [[0.709, -1.092, -4.274], [0.766, -0.55, -3.012], [1.895, 0.123, -2.598], [1.949, 0.558, -1.231], [0.952, 0.395, -0.366], [1.111, 0.955, 1.001], [0.279, 0.96, 2.034], [-1.016, 0.465, 1.991], [-1.803, 0.101, 3.296], [-1.596, 1.001, 4.4], [-3.259, -0.14, 2.789], [-1.279, -1.392, 3.561], [-0.231, -0.229, -0.819], [-0.319, -0.751, -2.087], [-0.248, -1.239, -4.665], [1.251, -0.627, -5.001], [2.75, 0.214, -3.236], [2.907, 1.126, -0.952], [2.067, 1.389, 1.192], [0.538, 1.403, 2.988], [-3.751, 0.687, 2.889], [-1.357, -1.609, 4.497], [-1.073, -0.379, -0.119], [-1.202, -1.273, -2.437]],
 "forces": [[-1.402, -0.432, -2.065], [-0.744, -0.001, 0.8], [-0.409, 0.031, 2.027], [3.935, 1.149, -2.954], [-2.052, 0.372, 2.257], [-0.456, -0.779, -0.931], [-0.136, 0.236, 0.632], [-0.094, -0.001, -0.765], [1.426, -1.763, 0.021], [-0.255, 0.776, 0.81], [-0.47, 0.576, -0.07], [-0.424, 0.645, 0.01], [-0.782, -0.728, 0.689], [0.968, 0.513, -0.887], [1.194, 0.125, 0.807], [-0.015, -0.147, 0.631], [0.218, 0.202, -0.227], [-1.568, -0.982, -0.164], [0.453, 0.289, 0.169], [0.013, -0.027, -0.073], [-0.117, -0.302, -0.119], [0.036, 0.016, -0.162], [0.661, 0.184, -0.569], [0.019, 0.047, 0.134]]}

Bond to hydrogen, length, relaxed length, force on H away from its neighbour:
N1–H15 1.044 1.005 -1.414
N1–H16 1.019 1.007 -0.525
C3–H17 1.071 1.083 0.327
C4–H18 1.148 1.082 -1.834
C6–H19 1.067 1.083 0.554
C7–H20 1.083 1.080 -0.072
O11–H21 0.967 0.961 -0.211
O12–H22 0.964 0.961 -0.164
C13–H23 1.105 1.079 -0.889
C14–H24 1.084 1.082 -0.081